Electron affinities of radicals, computed (isolated molecules, 298.15 K, ±2 kJ/mol)

radical,anion,electron affinity (kJ/mol)
[NH]CC1CCC(Br)CC1,[NH-]CC1CCC(Br)CC1,98.5
NCC1CCN[C]1S(N)(=O)=O,NCC1CCN[C-]1S(N)(=O)=O,110.5
NC(=O)c1cc([CH]C(=O)O)n[nH]1,NC(=O)c1cc([CH-]C(=O)O)n[nH]1,208.0
O=C(O)[CH]C1OC1c1ccncc1,O=C(O)[CH-]C1OC1c1ccncc1,235.4
[CH2]C(=O)c1cccc2ccc(C(N)=O)cc12,[CH2-]C(=O)c1cccc2ccc(C(N)=O)cc12,240.6
CC(=O)c1cccc2ccc(C([NH])=O)cc12,CC(=O)c1cccc2ccc(C([NH-])=O)cc12,317.1
[NH]S(=O)(=O)C1NCCC1CN,[NH-]S(=O)(=O)C1NCCC1CN,334.1
[NH]C(=O)CO[N+](=O)[O-],[NH-]C(=O)CO[N+](=O)[O-],334.9
NC(=O)c1cc(CC([O])=O)n[nH]1,NC(=O)c1cc(CC(=O)[O-])n[nH]1,359.5
[NH]C(=O)c1cc(CC(=O)O)n[nH]1,[NH-]C(=O)c1cc(CC(=O)O)n[nH]1,367.5
[O]C(=O)CC1OC1c1ccncc1,O=C([O-])CC1OC1c1ccncc1,378.1
NC(=O)C1=CC(CC(=O)O)=N[N]1,NC(=O)c1cc(CC(=O)O)n[n-]1,404.0